Enthalpies of isomers, computed (gas phase, 298.15 K):

C4H6Cl2 (±0.16 kcal/mol)

isomer	ΔH relative to the lowest isomer listed (kcal/mol)
ClC[C@@H]1C[C@H]1Cl	0.0
ClC[C@@H]1C[C@@H]1Cl	0.3

C8H13NO3 (±0.2 kcal/mol)

isomer	ΔH relative to the lowest isomer listed (kcal/mol)
COC(=O)[C@@H]1NC(=O)[C@H]1C(C)C	0.0
COC(=O)[C@@H]1NC(=O)[C@@H]1C(C)C	1.0

C5H9FSi (±0.17 kcal/mol)

isomer	ΔH relative to the lowest isomer listed (kcal/mol)
F/C=C(\[SiH3])C1CC1	0.3
F/C=C(/[SiH3])C1CC1	0.0

C15H19NO2 (±0.3 kcal/mol)

isomer	ΔH relative to the lowest isomer listed (kcal/mol)
O=C(Cc1ccccc1)[C@@H]1CC[C@H]2CCO[C@@H]2N1	5.2
O=C(Cc1ccccc1)[C@@H]1CC[C@H]2CCO[C@H]2N1	0.0
O=C(Cc1ccccc1)[C@@H]1CC[C@@H]2CCO[C@H]2N1	5.6
O=C(Cc1ccccc1)[C@@H]1CC[C@@H]2CCO[C@@H]2N1	2.8

C8H15NO (±0.2 kcal/mol)

isomer	ΔH relative to the lowest isomer listed (kcal/mol)
CC[C@@]12CCN[C@H]1OCC2	19.6
CC[C@@]12CCN[C@@H]1OCC2	0.0

C9H15NOS (±0.2 kcal/mol)

isomer	ΔH relative to the lowest isomer listed (kcal/mol)
C1CS[C@@H]2CO[C@@H]3N[C@H]3C[C@@H]2C1	20.2
C1CS[C@@H]2CO[C@@H]3N[C@@H]3C[C@H]2C1	0.0
C1CS[C@@H]2CO[C@@H]3N[C@@H]3C[C@@H]2C1	1.3
C1CS[C@@H]2CO[C@H]3N[C@@H]3C[C@@H]2C1	19.6

C20H27N3S (±0.3 kcal/mol)

isomer	ΔH relative to the lowest isomer listed (kcal/mol)
C#C[C@@H]1C[C@@H]2[C@H]3CCCC[C@](CN)([C@@H](C)c4cnccn4)[C@H]3S[C@H]21	21.2
C#C[C@@H]1C[C@@H]2[C@@H]3CCCC[C@](CN)([C@H](C)c4cnccn4)[C@H]3S[C@@H]21	0.6
C#C[C@@H]1C[C@@H]2[C@H]3CCCC[C@@](CN)([C@H](C)c4cnccn4)[C@@H]3S[C@H]21	16.8
C#C[C@@H]1C[C@H]2[C@@H]3CCCC[C@@](CN)([C@H](C)c4cnccn4)[C@@H]3S[C@H]21	0.0

C9H17NO2Si (±0.2 kcal/mol)

isomer	ΔH relative to the lowest isomer listed (kcal/mol)
C=C(C)CC(=O)O/N=C/[Si](C)(C)C	0.4
C=C(C)CC(=O)O/N=C\[Si](C)(C)C	0.0